# Geometry (computed, isolated molecules, Å, at the energy minimum)

22
C7H11F2NS
C 0.838 0.124 -1.076
S 0.819 -1.589 -1.629
C 0.402 1.294 -1.940
H -1.170 -0.099 -0.431
N -0.120 1.558 0.416
H 1.293 -2.757 0.461
H 0.612 3.148 -0.767
C -0.888 -1.244 1.985
H -0.891 1.845 1.001
C -0.199 0.167 0.022
H 1.086 -0.646 1.527
H -0.423 0.994 -2.585
H -1.056 2.714 -1.137
F -0.481 -2.217 2.843
H -0.414 -2.823 0.036
H 1.197 1.697 -2.561
C -0.078 2.312 -0.864
C 0.458 -2.172 0.085
C 0.188 -0.940 0.981
F -1.159 -0.140 2.735
H 1.808 0.345 -0.628
H -1.823 -1.571 1.526
SMILES: FC(F)[C@H]1CS[C@H]2CCN[C@@H]21

22
C7H11F2NS
H -2.820 0.050 1.275
F 0.984 1.521 -2.066
H 2.106 -0.591 -0.975
C 0.057 -0.572 -0.233
H -0.830 1.221 0.539
C -0.668 0.190 0.865
H 1.013 2.145 -0.177
H -2.498 -1.887 -0.787
S 0.489 0.173 2.250
N -0.884 -0.634 -1.337
H -0.897 0.255 -1.819
H 0.182 -1.597 0.138
F 2.820 1.814 -0.919
C 1.460 0.000 -0.324
H -2.947 -0.218 -1.107
H -1.918 -1.459 1.445
H 2.700 0.680 1.354
C -2.188 -0.852 -0.653
C -2.000 -0.538 0.869
H 2.371 -1.054 1.341
C 1.521 1.425 -0.817
C 1.948 -0.074 1.135
SMILES: FC(F)[C@H]1CS[C@@H]2CCN[C@H]21

21
C7H10O3S
C -1.543 3.164 -0.800
H 0.812 -3.818 -0.201
C -0.509 0.969 -0.181
H -1.299 2.521 1.181
C 1.590 -0.284 0.540
H -1.397 2.960 -1.853
H -2.020 4.095 -0.532
C -1.570 -0.096 0.073
C 0.743 0.743 0.621
H 1.652 -3.134 1.218
O -1.565 -0.873 0.994
C -1.142 2.299 0.130
H -0.293 0.919 -1.248
O 2.776 -1.939 -1.032
H 0.982 1.506 1.354
H -2.400 -0.072 -0.652
S 1.452 -1.633 -0.578
H -0.058 -2.683 0.883
O 0.415 -1.353 -1.532
C 0.902 -2.953 0.452
H 2.472 -0.339 1.163
SMILES: C=C[C@H](C=O)/C=C\S(C)(=O)=O